## Computed reaction enthalpies from bond strengths (gas phase, 298.15 K, bond dissociation enthalpies in kJ/mol, from a machine-learned potential, ±2 kJ/mol)

NC(=O)c1csc(C(F)(F)F)n1 + chloromethane (CCl) → acetamide (CC(N)=O) + FC(F)(F)c1nc(Cl)cs1: ΔH 21 kJ/mol
  broken: C-C in NC(=O)c1csc(C(F)(F)F)n1 443, C-Cl in chloromethane (CCl) 350
  formed: C-C in acetamide (CC(N)=O) 367, C-Cl in FC(F)(F)c1nc(Cl)cs1 405

C=CC(SC=CC(C)=O)c1cccs1 + hydrogen chloride (Cl) → C=CC(Cl)c1cccs1 + CC(=O)C=CS: ΔH 21 kJ/mol
  broken: C-S in C=CC(SC=CC(C)=O)c1cccs1 183, Cl-H in hydrogen chloride (Cl) 431
  formed: C-Cl in C=CC(Cl)c1cccs1 254, S-H in CC(=O)C=CS 339

Cc1cc(C=NO)c(Br)c2cncc(NC(=O)c3cccnc3)c12 + hydrogen chloride (Cl) → Cc1cc(C=NO)c(Br)c2cncc(NC(=O)c3ccc(Cl)nc3)c12 + hydrogen ([H][H]): ΔH 58 kJ/mol
  broken: C-H in Cc1cc(C=NO)c(Br)c2cncc(NC(=O)c3cccnc3)c12 451, Cl-H in hydrogen chloride (Cl) 431
  formed: C-Cl in Cc1cc(C=NO)c(Br)c2cncc(NC(=O)c3ccc(Cl)nc3)c12 389, H-H in hydrogen ([H][H]) 435

CC(=O)NC(=O)NC(N)=O + methane (C) → acetamide (CC(N)=O) + CC(=O)NC(N)=O: ΔH 32 kJ/mol
  broken: C-N in CC(=O)NC(=O)NC(N)=O 441, C-H in methane (C) 438
  formed: C-C in acetamide (CC(N)=O) 367, N-H in CC(=O)NC(N)=O 480